**Computed reaction enthalpies from bond strengths (gas phase, 298.15 K, bond dissociation enthalpies in kJ/mol, ±2 kJ/mol)**

CC(N=O)[N+](=O)[O-] + chlorine, ClCl → hydrogen chloride, Cl + CC(Cl)(N=O)[N+](=O)[O-]; broken H-C in CC(N=O)[N+](=O)[O-] 291.2, Cl-Cl in chlorine, ClCl 242.0; formed H-Cl in hydrogen chloride, Cl 431.1, C-Cl in CC(Cl)(N=O)[N+](=O)[O-] 206.8; ΔH 533.2 - 637.9 = -104.7 kJ/mol

NCCC=NCCl + hydrogen sulfide, S → SCCC=NCCl + ammonia, N; broken C-N in NCCC=NCCl 365.2, S-H in hydrogen sulfide, S 380.5; formed C-S in SCCC=NCCl 316.5, N-H in ammonia, N 448.6; ΔH 745.7 - 765.1 = -19.4 kJ/mol

O=C(O)CC(CF)=NO + hydrogen sulfide, S → ON=C(S)CF + acetic acid, CC(=O)O; broken C-C in O=C(O)CC(CF)=NO 395.6, S-H in hydrogen sulfide, S 380.5; formed C-S in ON=C(S)CF 356.7, C-H in acetic acid, CC(=O)O 412.6; ΔH 776.1 - 769.3 = 6.8 kJ/mol